# Calculated bond dissociation enthalpies (gas phase, 298.15 K, ±2 kJ/mol)

## COC(=O)OCc1ccc(F)cc1

bond: radicals formed; bond dissociation enthalpy (kJ/mol)
C-O: [CH3] + [O]C(=O)OCc1ccc(F)cc1; 369
C-O: C[O] + O=[C]OCc1ccc(F)cc1; 429
C-O: CO[C]=O + [O]Cc1ccc(F)cc1; 430
C-O: COC([O])=O + [CH2]c1ccc(F)cc1; 323
C-C: [CH2]OC(=O)OC + Fc1cc[c]cc1; 432
C-F: COC(=O)OCc1cc[c]cc1 + [F]; 530
C-H: [CH2]OC(=O)OCc1ccc(F)cc1 + [H]; 418
C-H: COC(=O)O[CH]c1ccc(F)cc1 + [H]; 364
C-H: COC(=O)OCc1[c]cc(F)cc1 + [H]; 478
C-H: COC(=O)OCc1c[c]c(F)cc1 + [H]; 482

## COC(=O)OCc1ccc(OC)cc1

C-O: [CH3] + COc1ccc(COC([O])=O)cc1; 367
C-O: C[O] + COc1ccc(CO[C]=O)cc1; 427
C-O: CO[C]=O + COc1ccc(C[O])cc1; 430
C-O: COC([O])=O + [CH2]c1ccc(OC)cc1; 323
C-C: [CH2]OC(=O)OC + COc1cc[c]cc1; 434
C-O: COC(=O)OCc1cc[c]cc1 + C[O]; 427
C-O: COC(=O)OCc1ccc([O])cc1 + [CH3]; 274
C-H: [CH2]OC(=O)OCc1ccc(OC)cc1 + [H]; 418
C-H: COC(=O)O[CH]c1ccc(OC)cc1 + [H]; 364
C-H: COC(=O)OCc1[c]cc(OC)cc1 + [H]; 472
C-H: COC(=O)OCc1c[c]c(OC)cc1 + [H]; 471
C-H: [CH2]Oc1ccc(COC(=O)OC)cc1 + [H]; 409

## COC(=O)OCc1ccc([N+](=O)[O-])cc1

C-O: [CH3] + [O]C(=O)OCc1ccc([N+](=O)[O-])cc1; 372
C-O: C[O] + O=[C]OCc1ccc([N+](=O)[O-])cc1; 431
C-O: CO[C]=O + [O]Cc1ccc([N+](=O)[O-])cc1; 428
C-O: COC([O])=O + [CH2]c1ccc([N+](=O)[O-])cc1; 317
C-C: [CH2]OC(=O)OC + O=[N+]([O-])c1cc[c]cc1; 430
C-H: [CH2]OC(=O)OCc1ccc([N+](=O)[O-])cc1 + [H]; 419
C-H: COC(=O)O[CH]c1ccc([N+](=O)[O-])cc1 + [H]; 356
C-H: COC(=O)OCc1[c]cc([N+](=O)[O-])cc1 + [H]; 476
C-H: COC(=O)OCc1c[c]c([N+](=O)[O-])cc1 + [H]; 484
C-N: COC(=O)OCc1cc[c]cc1 + O=[N+][O-]; 307

## COC(=O)OCc1ccccc1

C-O: [CH3] + [O]C(=O)OCc1ccccc1; 368
C-O: C[O] + O=[C]OCc1ccccc1; 428
C-O: CO[C]=O + [O]Cc1ccccc1; 428
C-O: COC([O])=O + [CH2]c1ccccc1; 322
C-C: [CH2]OC(=O)OC + [c]1ccccc1; 428
C-H: [CH2]OC(=O)OCc1ccccc1 + [H]; 418
C-H: COC(=O)O[CH]c1ccccc1 + [H]; 362
C-H: COC(=O)OCc1[c]cccc1 + [H]; 472
C-H: COC(=O)OCc1c[c]ccc1 + [H]; 472
C-H: COC(=O)OCc1cc[c]cc1 + [H]; 472

## COC(=O)OCc1ccco1

C-O: [CH3] + [O]C(=O)OCc1ccco1; 369
C-O: C[O] + O=[C]OCc1ccco1; 428
C-O: CO[C]=O + [O]Cc1ccco1; 431
C-O: COC([O])=O + [CH2]c1ccco1; 306
C-C: [CH2]OC(=O)OC + [c]1ccco1; 464
C-H: [CH2]OC(=O)OCc1ccco1 + [H]; 418
C-H: COC(=O)O[CH]c1ccco1 + [H]; 361
C-H: COC(=O)OCc1[c]cco1 + [H]; 505
C-H: COC(=O)OCc1c[c]co1 + [H]; 502
C-H: COC(=O)OCc1cc[c]o1 + [H]; 501

## COCCOC(=O)OC

C-O: [CH3] + COC(=O)OCC[O]; 352
C-O: C[O] + [CH2]COC(=O)OC; 359
C-C: [CH2]OC + [CH2]OC(=O)OC; 360
C-O: [CH2]COC + COC([O])=O; 375
C-O: COCC[O] + CO[C]=O; 427
C-O: COCCO[C]=O + C[O]; 427
C-O: COCCOC([O])=O + [CH3]; 368
C-H: [CH2]OCCOC(=O)OC + [H]; 406
C-H: CO[CH]COC(=O)OC + [H]; 392
C-H: COC[CH]OC(=O)OC + [H]; 414
C-H: [CH2]OC(=O)OCCOC + [H]; 417

## COCCOC(=O)OCF

C-O: [CH3] + [O]CCOC(=O)OCF; 353
C-O: C[O] + [CH2]COC(=O)OCF; 359
C-C: [CH2]OC + [CH2]OC(=O)OCF; 363
C-O: [CH2]COC + [O]C(=O)OCF; 381
C-O: COCC[O] + O=[C]OCF; 428
C-O: COCCO[C]=O + [O]CF; 405
C-O: COCCOC([O])=O + [CH2]F; 395
C-F: [CH2]OC(=O)OCCOC + [F]; 484
C-H: [CH2]OCCOC(=O)OCF + [H]; 404
C-H: CO[CH]COC(=O)OCF + [H]; 391
C-H: COC[CH]OC(=O)OCF + [H]; 416
C-H: COCCOC(=O)O[CH]F + [H]; 430

## COCCOC(=O)OC[Si](C)(C)C

C-O: [CH3] + C[Si](C)(C)COC(=O)OCC[O]; 351
C-O: C[O] + [CH2]COC(=O)OC[Si](C)(C)C; 359
C-C: [CH2]OC + [CH2]OC(=O)OC[Si](C)(C)C; 360
C-O: [CH2]COC + C[Si](C)(C)COC([O])=O; 372
C-O: COCC[O] + C[Si](C)(C)CO[C]=O; 424
C-O: COCCO[C]=O + C[Si](C)(C)C[O]; 388
C-O: COCCOC([O])=O + [CH2][Si](C)(C)C; 352
C-Si: [CH2]OC(=O)OCCOC + C[Si](C)C; 366
C-Si: COCCOC(=O)OC[Si](C)C + [CH3]; 385
C-H: [CH2]OCCOC(=O)OC[Si](C)(C)C + [H]; 404
C-H: CO[CH]COC(=O)OC[Si](C)(C)C + [H]; 392
C-H: COC[CH]OC(=O)OC[Si](C)(C)C + [H]; 413
C-H: COCCOC(=O)O[CH][Si](C)(C)C + [H]; 393
C-H: [CH2][Si](C)(C)COC(=O)OCCOC + [H]; 423